## Electron affinities of radicals (calculated, isolated molecules, 298.15 K, from a machine-learned potential, ±2 kJ/mol)

{"radical": "CCCC(C[CH]C(N)=O)C1CC1", "anion": "CCCC(C[CH-]C(N)=O)C1CC1", "electron_affinity_kj_per_mol": 148.9}
{"radical": "CCCC(CCC([NH])=O)C1CC1", "anion": "CCCC(CCC([NH-])=O)C1CC1", "electron_affinity_kj_per_mol": 283.2}
{"radical": "CCC[C](CCC=O)C(C)=O", "anion": "CCC[C-](CCC=O)C(C)=O", "electron_affinity_kj_per_mol": 184.2}
{"radical": "CCCC(C[CH]C=O)C(C)=O", "anion": "CCCC(C[CH-]C=O)C(C)=O", "electron_affinity_kj_per_mol": 208.0}
{"radical": "[CH2]C(=O)C(CCC)CCC=O", "anion": "[CH2-]C(=O)C(CCC)CCC=O", "electron_affinity_kj_per_mol": 210.1}
{"radical": "CCC[C](CCO)C(=O)OC", "anion": "CCC[C-](CCO)C(=O)OC", "electron_affinity_kj_per_mol": 183.4}
{"radical": "CCCC(CC[O])C(=O)OC", "anion": "CCCC(CC[O-])C(=O)OC", "electron_affinity_kj_per_mol": 202.5}